Bond dissociation enthalpies of O=C(C=Cc1nnoc1C(=O)NCCO)Sc1ccccc1, computed (gas phase, 298.15 K, some bonds left out, machine-learned potential, ±0.7 kcal/mol)

bond: radicals formed | bond dissociation enthalpy (kcal/mol)
- C-S: O=[C]C=Cc1nnoc1C(=O)NCCO + [S]c1ccccc1 | 59.3
- C-C: [CH2]NC(=O)c1onnc1C=CC(=O)Sc1ccccc1 + [CH2]O | 80.6
- C-S: O=C([S])C=Cc1nnoc1C(=O)NCCO + [c]1ccccc1 (phenyl radical) | 88.1
- C-H: O=C(C=Cc1nnoc1C(=O)N[CH]CO)Sc1ccccc1 + [H] (hydrogen atom) | 92.7
- C-H: O=C(C=Cc1nnoc1C(=O)NC[CH]O)Sc1ccccc1 + [H] (hydrogen atom) | 92.8
- C-C: O=[C]Sc1ccccc1 + [CH]=Cc1nnoc1C(=O)NCCO | 95.3
- C-O: [CH2]CNC(=O)c1onnc1C=CC(=O)Sc1ccccc1 + [OH] (hydroxyl radical) | 95.7
- C-N: [NH]C(=O)c1onnc1C=CC(=O)Sc1ccccc1 + [CH2]CO | 101.5
- C-N: O=[C]c1onnc1C=CC(=O)Sc1ccccc1 + [NH]CCO | 101.9
- O-H: [O]CCNC(=O)c1onnc1C=CC(=O)Sc1ccccc1 + [H] (hydrogen atom) | 106.3
- C-H: O=C(C=[C]c1nnoc1C(=O)NCCO)Sc1ccccc1 + [H] (hydrogen atom) | 108.5
- N-H: O=C(C=Cc1nnoc1C(=O)[N]CCO)Sc1ccccc1 + [H] (hydrogen atom) | 110.6
- C-H: O=C([C]=Cc1nnoc1C(=O)NCCO)Sc1ccccc1 + [H] (hydrogen atom) | 112.4
- C-H: O=C(C=Cc1nnoc1C(=O)NCCO)Sc1c[c]ccc1 + [H] (hydrogen atom) | 112.9
- C-H: O=C(C=Cc1nnoc1C(=O)NCCO)Sc1cc[c]cc1 + [H] (hydrogen atom) | 113.0
- C-H: O=C(C=Cc1nnoc1C(=O)NCCO)Sc1[c]cccc1 + [H] (hydrogen atom) | 113.9
- C-C: [CH]=CC(=O)Sc1ccccc1 + O=C(NCCO)c1[c]nno1 | 129.9